Calculated bond lengths and angles (gas phase, atoms numbered as in the SMILES, hydrogens last)

Clc1cccc(/N=C/[C@]2(Cl)CO2)c1

| bond | length (Å) |
| --- | --- |
| Cl1-C2 | 1.731 |
| C2:C3 | 1.387 |
| C3:C4 | 1.391 |
| C4:C5 | 1.387 |
| C5:C6 | 1.394 |
| C6-N7 | 1.413 |
| N7=C8 | 1.269 |
| C8-C9 | 1.488 |
| C9-Cl10 | 1.759 |
| C9-C11 | 1.452 |
| C11-O12 | 1.449 |
| C6:C13 | 1.395 |
| C13:C2 | 1.388 |
| O12-C9 | 1.400 |
| C3-H14 | 1.079 |
| C4-H15 | 1.080 |
| C5-H16 | 1.080 |
| C8-H17 | 1.092 |
| C11-H18 | 1.081 |
| C11-H19 | 1.080 |
| C13-H20 | 1.080 |

| angle | value (degrees) |
| --- | --- |
| Cl1-C2-C3 | 119.4 |
| Cl1-C2-C13 | 119.0 |
| C3-C2-C13 | 121.6 |
| C2-C3-C4 | 118.7 |
| C3-C4-C5 | 120.7 |
| C4-C5-C6 | 119.7 |
| C5-C6-N7 | 118.0 |
| C5-C6-C13 | 120.2 |
| N7-C6-C13 | 121.7 |
| C6-N7-C8 | 118.0 |
| N7-C8-C9 | 119.8 |
| C8-C9-Cl10 | 111.9 |
| C8-C9-C11 | 122.9 |
| C8-C9-O12 | 115.9 |

OCc1ccc(CO)cc1

| bond | length (Å) |
| --- | --- |
| O1-C2 | 1.420 |
| C2-C3 | 1.505 |
| C3:C4 | 1.398 |
| C4:C5 | 1.385 |
| C5:C6 | 1.398 |
| C6-C7 | 1.505 |
| C7-O8 | 1.420 |
| C6:C9 | 1.389 |
| C9:C10 | 1.394 |
| C10:C3 | 1.389 |
| O1-H11 | 0.959 |
| C2-H12 | 1.093 |
| C2-H13 | 1.089 |
| C4-H14 | 1.082 |
| C5-H15 | 1.082 |
| C7-H16 | 1.089 |
| C7-H17 | 1.093 |
| O8-H18 | 0.960 |
| C9-H19 | 1.083 |
| C10-H20 | 1.083 |

| angle | value (degrees) |
| --- | --- |
| O1-C2-C3 | 112.9 |
| C2-C3-C4 | 120.2 |
| C2-C3-C10 | 120.9 |
| C4-C3-C10 | 118.9 |
| C3-C4-C5 | 120.6 |
| C4-C5-C6 | 120.6 |
| C5-C6-C7 | 120.2 |
| C5-C6-C9 | 118.9 |
| C7-C6-C9 | 121.0 |
| C6-C7-O8 | 112.8 |
| C6-C9-C10 | 120.6 |
| C9-C10-C3 | 120.6 |

c1ccc(Cc2cccnc2-c2ccco2)cc1

| bond | length (Å) |
| --- | --- |
| C1:C2 | 1.391 |
| C2:C3 | 1.389 |
| C3:C4 | 1.395 |
| C4-C5 | 1.514 |
| C5-C6 | 1.507 |
| C6:C7 | 1.392 |
| C7:C8 | 1.386 |
| C8:C9 | 1.388 |
| C9:N10 | 1.329 |
| N10:C11 | 1.344 |
| C11-C12 | 1.461 |
| C12:C13 | 1.363 |
| C13:C14 | 1.426 |
| C14:C15 | 1.356 |
| C15:O16 | 1.357 |
| C4:C17 | 1.393 |
| C17:C18 | 1.392 |
| C18:C1 | 1.389 |
| C11:C6 | 1.409 |
| O16:C12 | 1.364 |
| C1-H19 | 1.081 |
| C2-H20 | 1.081 |
| C3-H21 | 1.083 |
| C5-H22 | 1.088 |
| C5-H23 | 1.092 |
| C7-H24 | 1.082 |
| C8-H25 | 1.080 |
| C9-H26 | 1.082 |
| C13-H27 | 1.074 |
| C14-H28 | 1.075 |
| C15-H29 | 1.074 |
| C17-H30 | 1.082 |
| C18-H31 | 1.081 |

| angle | value (degrees) |
| --- | --- |
| C2-C1-C18 | 119.5 |
| C1-C2-C3 | 120.1 |
| C2-C3-C4 | 120.9 |
| C3-C4-C5 | 119.6 |
| C3-C4-C17 | 118.6 |
| C5-C4-C17 | 121.7 |
| C4-C5-C6 | 114.4 |
| C5-C6-C7 | 119.0 |
| C5-C6-C11 | 124.2 |
| C7-C6-C11 | 116.7 |
| C6-C7-C8 | 120.8 |
| C7-C8-C9 | 117.7 |
| C8-C9-N10 | 123.3 |
| C9-N10-C11 | 118.7 |